Bond lengths and angles, calculated (gas phase, atoms numbered as in the SMILES, hydrogens last)

OCCc1ccc2nncnc2c1:

bond,length (Å)
O1-C2,1.414
C2-C3,1.528
C3-C4,1.501
C4:C5,1.426
C5:C6,1.366
C6:C7,1.416
C7:N8,1.359
N8:N9,1.300
N9:C10,1.363
C10:N11,1.311
N11:C12,1.354
C12:C13,1.415
C13:C4,1.373
C12:C7,1.409
O1-H14,0.960
C2-H15,1.088
C2-H16,1.095
C3-H17,1.092
C3-H18,1.089
C5-H19,1.082
C6-H20,1.080
C10-H21,1.081
C13-H22,1.082

angle,value (degrees)
O1-C2-C3,112.3
C2-C3-C4,111.2
C3-C4-C5,119.3
C3-C4-C13,121.1
C5-C4-C13,119.5
C4-C5-C6,121.5
C5-C6-C7,119.1
C6-C7-N8,118.8
C6-C7-C12,120.0
N8-C7-C12,121.2
C7-N8-N9,118.5
N8-N9-C10,118.4
N9-C10-N11,127.6
C10-N11-C12,114.7

OCCc1cccc(C#Cc2nncs2)c1:

bond,length (Å)
O1-C2,1.415
C2-C3,1.526
C3-C4,1.503
C4:C5,1.396
C5:C6,1.392
C6:C7,1.386
C7:C8,1.399
C8-C9,1.426
C9#C10,1.210
C10-C11,1.414
C11:N12,1.311
N12:N13,1.362
N13:C14,1.301
C14:S15,1.713
C8:C16,1.398
C16:C4,1.393
S15:C11,1.729
O1-H17,0.960
C2-H18,1.088
C2-H19,1.094
C3-H20,1.090
C3-H21,1.092
C5-H22,1.082
C6-H23,1.081
C7-H24,1.080
C14-H25,1.078
C16-H26,1.082

angle,value (degrees)
O1-C2-C3,112.4
C2-C3-C4,111.3
C3-C4-C5,121.0
C3-C4-C16,120.3
C5-C4-C16,118.6
C4-C5-C6,120.8
C5-C6-C7,120.3
C6-C7-C8,119.6
C7-C8-C9,120.6
C7-C8-C16,119.8
C9-C8-C16,119.6
C8-C9-C10,178.1
C9-C10-C11,179.2
C10-C11-N12,124.0

OCCc1cccc([C@H](NO)[C@]2(NO)CC[C@H](C/C=N/O)C2)c1:

bond,length (Å)
O1-C2,1.435
C2-C3,1.520
C3-C4,1.505
C4:C5,1.394
C5:C6,1.392
C6:C7,1.390
C7:C8,1.396
C8-C9,1.509
C9-N10,1.466
N10-O11,1.441
C9-C12,1.555
C12-N13,1.475
N13-O14,1.439
C12-C15,1.533
C15-C16,1.529
C16-C17,1.538
C17-C18,1.534
C18-C19,1.493
C19=N20,1.274
N20-O21,1.396
C17-C22,1.545
C8:C23,1.392
C23:C4,1.394
C22-C12,1.538
O1-H24,0.959
C2-H25,1.089
C2-H26,1.092
C3-H27,1.092
C3-H28,1.090
C5-H29,1.083
C6-H30,1.082
C7-H31,1.082
C9-H32,1.095
N10-H33,1.014
O11-H34,0.960
N13-H35,1.016
O14-H36,0.959
C15-H37,1.089
C15-H38,1.091
C16-H39,1.090
C16-H40,1.088
C17-H41,1.091
C18-H42,1.094
C18-H43,1.092
C19-H44,1.089
O21-H45,0.971
C22-H46,1.088
C22-H47,1.089
C23-H48,1.083

angle,value (degrees)
O1-C2-C3,107.1
C2-C3-C4,112.4
C3-C4-C5,122.0
C3-C4-C23,119.5
C5-C4-C23,118.5
C4-C5-C6,120.2
C5-C6-C7,120.5
C6-C7-C8,120.2
C7-C8-C9,121.7
C7-C8-C23,118.5
C9-C8-C23,119.8
C8-C9-N10,110.1
C8-C9-C12,113.0
N10-C9-C12,109.0

OCCc1cccc([C@H](NO)[C@]2(NO)CC[C@@H](C/C=N/O)C2)c1:

bond,length (Å)
O1-C2,1.415
C2-C3,1.526
C3-C4,1.503
C4:C5,1.397
C5:C6,1.388
C6:C7,1.393
C7:C8,1.394
C8-C9,1.508
C9-N10,1.472
N10-O11,1.444
C9-C12,1.551
C12-N13,1.477
N13-O14,1.438
C12-C15,1.531
C15-C16,1.541
C16-C17,1.550
C17-C18,1.539
C18-C19,1.489
C19=N20,1.274
N20-O21,1.403
C17-C22,1.537
C8:C23,1.397
C23:C4,1.394
C22-C12,1.530
O1-H24,0.961
C2-H25,1.095
C2-H26,1.088
C3-H27,1.092
C3-H28,1.090
C5-H29,1.083
C6-H30,1.081
C7-H31,1.081
C9-H32,1.095
N10-H33,1.016
O11-H34,0.960
N13-H35,1.014
O14-H36,0.968
C15-H37,1.090
C15-H38,1.090
C16-H39,1.090
C16-H40,1.089
C17-H41,1.092
C18-H42,1.092
C18-H43,1.088
C19-H44,1.088
O21-H45,0.960
C22-H46,1.090
C22-H47,1.089
C23-H48,1.084

angle,value (degrees)
O1-C2-C3,112.5
C2-C3-C4,111.4
C3-C4-C5,120.6
C3-C4-C23,120.8
C5-C4-C23,118.5
C4-C5-C6,120.5
C5-C6-C7,120.4
C6-C7-C8,120.0
C7-C8-C9,122.1
C7-C8-C23,118.9
C9-C8-C23,119.0
C8-C9-N10,106.8
C8-C9-C12,114.4
N10-C9-C12,111.2

OCCc1cccc([C@H](NO)[C@]2(NO)CC[C@@H](C/C=N\O)C2)c1:

bond,length (Å)
O1-C2,1.417
C2-C3,1.527
C3-C4,1.503
C4:C5,1.397
C5:C6,1.389
C6:C7,1.393
C7:C8,1.393
C8-C9,1.511
C9-N10,1.464
N10-O11,1.441
C9-C12,1.550
C12-N13,1.468
N13-O14,1.441
C12-C15,1.532
C15-C16,1.532
C16-C17,1.549
C17-C18,1.535
C18-C19,1.494
C19=N20,1.277
N20-O21,1.410
C17-C22,1.543
C8:C23,1.395
C23:C4,1.393
C22-C12,1.531
O1-H24,0.961
C2-H25,1.088
C2-H26,1.094
C3-H27,1.092
C3-H28,1.090
C5-H29,1.083
C6-H30,1.081
C7-H31,1.083
C9-H32,1.094
N10-H33,1.012
O11-H34,0.960
N13-H35,1.017
O14-H36,0.959
C15-H37,1.091
C15-H38,1.089
C16-H39,1.089
C16-H40,1.089
C17-H41,1.092
C18-H42,1.092
C18-H43,1.087
C19-H44,1.084
O21-H45,0.960
C22-H46,1.089
C22-H47,1.090
C23-H48,1.083

angle,value (degrees)
O1-C2-C3,112.3
C2-C3-C4,110.7
C3-C4-C5,121.0
C3-C4-C23,120.0
C5-C4-C23,118.8
C4-C5-C6,120.3
C5-C6-C7,120.3
C6-C7-C8,120.3
C7-C8-C9,120.0
C7-C8-C23,118.9
C9-C8-C23,121.1
C8-C9-N10,110.2
C8-C9-C12,110.8
N10-C9-C12,109.5

OCCc1cccc(CNc2cccc(O)n2)c1:

bond,length (Å)
O1-C2,1.416
C2-C3,1.527
C3-C4,1.504
C4:C5,1.393
C5:C6,1.393
C6:C7,1.387
C7:C8,1.396
C8-C9,1.515
C9-N10,1.443
N10-C11,1.373
C11:C12,1.402
C12:C13,1.383
C13:C14,1.390
C14:C15,1.388
C15-O16,1.350
C15:N17,1.327
C8:C18,1.389
C18:C4,1.398
N17:C11,1.337
O1-H19,0.961
C2-H20,1.088
C2-H21,1.095
C3-H22,1.092
C3-H23,1.090
C5-H24,1.082
C6-H25,1.081
C7-H26,1.083
C9-H27,1.089
C9-H28,1.090
N10-H29,1.004
C12-H30,1.080
C13-H31,1.081
C14-H32,1.078
O16-H33,0.963
C18-H34,1.083

angle,value (degrees)
O1-C2-C3,112.3
C2-C3-C4,111.0
C3-C4-C5,121.1
C3-C4-C18,120.0
C5-C4-C18,118.8
C4-C5-C6,120.3
C5-C6-C7,120.1
C6-C7-C8,120.4
C7-C8-C9,118.9
C7-C8-C18,118.9
C9-C8-C18,122.1
C8-C9-N10,115.7
C9-N10-C11,122.3
N10-C11-C12,120.5